**Conformers (calculated, gas phase, atoms numbered as in the SMILES, hydrogens last, machine-learned potential, ±0.4 kJ/mol)**

C=C[C@H]1COC1=O:

| conformer | shape | ΔE (kJ/mol) |
| --- | --- | --- |
| 1 | C1-C2-C3-C4 136° | 0.0 |
| 2 | C1-C2-C3-C4 -108° | 0.5 |

C=CC[C@H]1COC1=O:

| conformer | shape | ΔE (kJ/mol) |
| --- | --- | --- |
| 1 | C1-C2-C3-C4 115°; C2-C3-C4-C5 -50° | 0.0 |
| 2 | C1-C2-C3-C4 -114°; C2-C3-C4-C5 76° | 0.3 |
| 3 | C1-C2-C3-C4 -121°; C2-C3-C4-C5 -168° | 2.1 |
| 4 | C1-C2-C3-C4 -101°; C2-C3-C4-C5 -43° | 4.2 |
| 5 | C1-C2-C3-C4 9°; C2-C3-C4-C5 -175° | 5.1 |